**Computed conformers (isolated molecules, atoms numbered as in the SMILES, hydrogens last, ±0.1 kcal/mol)**

**FC(F)(F)Oc1ccc(-c2ccco2)s1**

conformer  shape                                                     energy above the lowest (kcal/mol)
1          F1-C2-O5-C6 61°; C2-O5-C6-C7 -1°; C8-C9-C10-C11 -180°     0.00
2          F1-C2-O5-C6 61°; C2-O5-C6-C7 0°; C8-C9-C10-C11 0°         0.28
3          F1-C2-O5-C6 -179°; C2-O5-C6-C7 178°; C8-C9-C10-C11 -179°  1.09
4          F1-C2-O5-C6 -61°; C2-O5-C6-C7 -180°; C8-C9-C10-C11 1°     1.38

**FC(F)(F)Oc1ccc(-c2ccncc2)s1**

conformer  shape                                                  energy above the lowest (kcal/mol)
1          F1-C2-O5-C6 -179°; C2-O5-C6-C7 89°; C8-C9-C10-C11 21°  0.00
2          F1-C2-O5-C6 179°; C2-O5-C6-C7 6°; C8-C9-C10-C11 -158°  0.91

**FC(F)(F)Oc1ccc(C2CC2)s1**

conformer  shape                                                  energy above the lowest (kcal/mol)
1          F1-C2-O5-C6 61°; C2-O5-C6-C7 -89°; C8-C9-C10-C11 -28°  0.00
2          F1-C2-O5-C6 59°; C2-O5-C6-C7 6°; C8-C9-C10-C11 32°     0.50

**FC(F)(F)Oc1ccc(CCl)s1**

conformer  shape                                                    energy above the lowest (kcal/mol)
1          F1-C2-O5-C6 179°; C2-O5-C6-C7 86°; C8-C9-C10-Cl11 107°   0.00
2          F1-C2-O5-C6 -178°; C2-O5-C6-C7 -6°; C8-C9-C10-Cl11 108°  0.91

**FC(F)(F)Oc1ccc(Oc2ccccc2)s1**

conformer  shape                                                                         energy above the lowest (kcal/mol)
1          F1-C2-O5-C6 60°; C2-O5-C6-C7 -89°; C8-C9-O10-C11 103°; C9-O10-C11-C12 -11°    0.00
2          F1-C2-O5-C6 57°; C2-O5-C6-C7 -98°; C8-C9-O10-C11 16°; C9-O10-C11-C12 69°      1.04
3          F1-C2-O5-C6 -177°; C2-O5-C6-C7 -14°; C8-C9-O10-C11 -102°; C9-O10-C11-C12 10°  1.35
4          F1-C2-O5-C6 60°; C2-O5-C6-C7 0°; C8-C9-O10-C11 3°; C9-O10-C11-C12 84°         2.64

**FC(F)(F)c1ccc(-c2ccc([C@@H]3CO3)s2)cc1**

conformer  shape                                                       energy above the lowest (kcal/mol)
1          F1-C2-C5-C6 68°; C7-C8-C9-C10 -154°; C11-C12-C13-C14 -137°  0.00
2          F1-C2-C5-C6 84°; C7-C8-C9-C10 -25°; C11-C12-C13-C14 59°     0.52